Isomers, calculated (isolated molecules, 298.15 K, ±0.012 eV):

C12H16O

{"isomer": "CC(C)/C=C/OCc1ccccc1", "relative_enthalpy_ev": 0.000}
{"isomer": "CC(C)/C=C\\OCc1ccccc1", "relative_enthalpy_ev": 0.035}

C18H23ClN2Si

{"isomer": "CCc1cc(/N=C/c2ccccc2)cc([Si](C)(C)[C@H](C)Cl)n1", "relative_enthalpy_ev": 0.000}
{"isomer": "CCc1cc(/N=C\\c2ccccc2)cc([Si](C)(C)[C@H](C)Cl)n1", "relative_enthalpy_ev": 0.157}